Computed conformers (gas phase, atoms numbered as in the SMILES, hydrogens last, machine-learned potential, ±0.004 eV)

**FC(F)(F)/C=C/C=N/c1cccs1**

{"conformer": "1", "shape": "F1-C2-C5-C6 -1°; C5-C6-C7-N8 180°; C7-N8-C9-C10 -179°", "delta_e_ev": 0.000}
{"conformer": "2", "shape": "F1-C2-C5-C6 0°; C5-C6-C7-N8 -5°; C7-N8-C9-C10 -27°", "delta_e_ev": 0.164}

**FC(F)(F)/C=C/C=N\c1cccs1**

{"conformer": "1", "shape": "F1-C2-C5-C6 -118°; C5-C6-C7-N8 174°; C7-N8-C9-C10 -46°", "delta_e_ev": 0.000}
{"conformer": "2", "shape": "F1-C2-C5-C6 -120°; C5-C6-C7-N8 39°; C7-N8-C9-C10 58°", "delta_e_ev": 0.193}